Electron affinities of radicals, calculated (isolated molecules, 298.15 K, machine-learned potential, ±2 kJ/mol)

| radical | anion | electron affinity (kJ/mol) |
| --- | --- | --- |
| C=CC[N]c1cccc(C(C)(C)C)c1 | C=CC[N-]c1cccc(C(C)(C)C)c1 | 169 |
| C=CC[N]c1cccc(-c2ccccc2)c1 | C=CC[N-]c1cccc(-c2ccccc2)c1 | 183 |
| [CH2]C(=O)c1cccc(NCC=C)c1 | C=CCNc1cccc(C([CH2-])=O)c1 | 195 |
| C=CC[N]c1cccc(C(C)=O)c1 | C=CC[N-]c1cccc(C(C)=O)c1 | 199 |
| C=CC[N]c1cccc(Br)c1 | C=CC[N-]c1cccc(Br)c1 | 204 |